Conformers (calculated, gas phase, atoms numbered as in the SMILES, hydrogens last, ±0.1 kcal/mol):

N#Cc1ccc([C@@H]2CC[C@@H]([N+](=O)[O-])C2=O)cc1

| conformer | shape | energy above the lowest (kcal/mol) |
| --- | --- | --- |
| 1 | C5-C6-C7-C8 -178°; C9-C10-N11-O12 -127° | 0.00 |
| 2 | C5-C6-C7-C8 10°; C9-C10-N11-O12 71° | 0.75 |
| 3 | C5-C6-C7-C8 -73°; C9-C10-N11-O12 -102° | 1.64 |

N#Cc1ccc([C@@H]2CC[C@H]([N+](=O)[O-])C2=O)cc1

| conformer | shape | energy above the lowest (kcal/mol) |
| --- | --- | --- |
| 1 | C5-C6-C7-C8 65°; C9-C10-N11-O12 -62° | 0.00 |
| 2 | C5-C6-C7-C8 -89°; C9-C10-N11-O12 -49° | 1.07 |
| 3 | C5-C6-C7-C8 4°; C9-C10-N11-O12 -68° | 1.24 |
| 4 | C5-C6-C7-C8 4°; C9-C10-N11-O12 133° | 1.63 |